Isomers of C16H22FN3O2, computed (gas phase, 298.15 K, machine-learned potential, ±1.3 kJ/mol)

| isomer | ΔH relative to the lowest isomer listed (kJ/mol) |
| --- | --- |
| O=C(Nc1ccccc1F)N[C@@H]1CCO[C@H]2CCNCC[C@H]21 | 6.5 |
| O=C(Nc1ccccc1F)N[C@@H]1CCO[C@H]2CCNCC[C@@H]21 | 3.5 |
| O=C(Nc1ccccc1F)N[C@@H]1CCO[C@@H]2CCNCC[C@@H]12 | 3.3 |
| O=C(Nc1ccccc1F)N[C@@H]1CCO[C@@H]2CCNCC[C@H]12 | 0.0 |